Heats of reaction, calculated (isolated molecules, 298.15 K, ±1.8 to 4 kJ/mol)

reaction,ΔH (kJ/mol),Gibbs energy of reaction (kJ/mol)
NS(=O)(=O)c1cnn[nH]1 + O[N+](=O)[O-] (nitric acid) ⇌ NS(=O)(=O)c1[nH]nnc1[N+](=O)[O-] + O (water),-99,-90
COOCCCN + C (methane) ⇌ CCCN + COOC,25,16
CC1CC(Cc2ccccc2)OC1=O + ClCl (chlorine) ⇌ CC1CC(Cc2ccccc2Cl)OC1=O + Cl (hydrogen chloride),-123,-121
CC(=O)NCOC(=O)c1cccc(N)c1 + ClCl (chlorine) ⇌ Nc1cccc(C(=O)OCNC(=O)CCl)c1 + Cl (hydrogen chloride),-109,-104
CC#CC1C=CC(CCO)C=C1 + Br (hydrogen bromide) ⇌ CC#CC1C=CC(CCO)CC1Br,-62,-18
C[Si](C)(C)CC(C=O)CC#N + C (methane) ⇌ C=O (formaldehyde) + CC(CC#N)C[Si](C)(C)C,40,34
Sc1ccc2cc(Br)oc2c1 + O[N+](=O)[O-] (nitric acid) ⇌ O=[N+]([O-])c1c(Br)oc2cc(S)ccc12 + O (water),-103,-97
C=C(OC)C1CO1 + C (methane) ⇌ C=COC (methyl vinyl ether) + CC1CO1 (methyloxirane),23,15
CC(C)C1CCC(=O)C(C(F)(F)F)C1 + CO (methanol) ⇌ COC1(O)CCC(C(C)C)CC1C(F)(F)F,-49,8
C#CCC=CC(=O)CC(N)=O + ClCl (chlorine) ⇌ C#CC(Cl)C=CC(=O)CC(N)=O + Cl (hydrogen chloride),-101,-100
CC([SiH3])Br + ClCl (chlorine) ⇌ CC([SiH3])(Cl)Br + Cl (hydrogen chloride),-113,-110
NCc1cnc(-c2ccccc2)cn1 + O[N+](=O)[O-] (nitric acid) ⇌ NCc1cnc(-c2ccccc2[N+](=O)[O-])cn1 + O (water),-107,-100